Computed conformers of Nc1ccc(CBCCl)cc1 (gas phase, atoms numbered as in the SMILES, hydrogens last, machine-learned potential, ±0.4 kJ/mol):

conformer	shape	ΔE (kJ/mol)
1	H12-N1-C2-C3 -27°; C4-C5-C6-B7 -86°; C5-C6-B7-C8 -92°; C6-B7-C8-Cl9 -11°	0.00
2	H12-N1-C2-C3 -26°; C4-C5-C6-B7 93°; C5-C6-B7-C8 -91°; C6-B7-C8-Cl9 -10°	0.06
3	H12-N1-C2-C3 -27°; C4-C5-C6-B7 -88°; C5-C6-B7-C8 0°; C6-B7-C8-Cl9 -180°	10.83
4	H12-N1-C2-C3 -157°; C4-C5-C6-B7 -89°; C5-C6-B7-C8 -180°; C6-B7-C8-Cl9 0°	10.86